Distorted molecules: calculated positions (bohr) and forces (hartree/bohr, ±0.00018); atoms in the order of the SMILES, hydrogens last

## C=C/C=C/OCC(=C)CC=C

Energy above the relaxed shape: 0.3031 hartree

Positions:
C1 -5.183 1.614 6.876
C2 -3.395 0.587 5.911
C3 -2.550 -0.028 3.471
C4 -0.087 -1.320 3.061
O5 0.920 -1.865 0.666
C6 -0.666 -1.020 -0.992
C7 0.730 -2.022 -3.688
C8 -0.472 -3.164 -5.358
C9 3.811 -1.164 -3.700
C10 3.031 1.780 -3.500
C11 4.486 2.917 -2.186
H12 -5.660 2.263 9.119
H13 -6.171 2.180 5.346
H14 -2.209 -0.205 7.653
H15 -3.474 0.504 1.887
H16 1.150 -2.125 4.680
H17 -2.731 -1.817 -0.917
H18 -0.655 0.993 -1.052
H19 -2.484 -3.614 -5.524
H20 0.577 -3.348 -7.015
H21 4.074 -1.757 -5.641
H22 4.587 -1.552 -2.027
H23 2.614 2.777 -5.327
H24 5.293 2.587 -0.224
H25 4.498 5.468 -2.348

Forces:
C1 -0.1529 0.1093 0.1261
C2 0.2099 -0.1337 0.0516
C3 0.1198 -0.0607 0.0042
C4 -0.0394 0.0147 0.0345
O5 0.0161 -0.0188 0.1249
C6 -0.0381 -0.0271 -0.1482
C7 0.0508 0.0678 0.1548
C8 -0.0593 -0.0382 -0.0788
C9 -0.1787 0.0457 -0.0640
C10 -0.0398 -0.1257 -0.1798
C11 0.1176 0.2297 0.1802
H12 0.0164 -0.0269 -0.0747
H13 -0.0717 0.0418 -0.0304
H14 0.0015 0.0066 -0.0457
H15 -0.0329 0.0197 -0.0429
H16 -0.0258 0.0195 -0.0310
H17 0.0380 0.0106 -0.0002
H18 -0.0096 0.0191 -0.0008
H19 0.0079 0.0050 0.0095
H20 0.0123 -0.0201 -0.0338
H21 0.0322 0.0013 0.0057
H22 0.0434 -0.0327 0.0513
H23 -0.0155 -0.0182 0.0191
H24 -0.0021 -0.0139 -0.0347
H25 -0.0001 -0.0749 0.0029

## N[C@@H]1COC(=O)[C@@H]1CCl

Energy above the relaxed shape: 0.2412 hartree

Positions:
N1 -0.145 -1.065 -2.792
C2 -1.614 -0.861 -0.305
C3 -3.085 1.115 -0.128
O4 -2.114 3.550 -0.011
C5 0.387 2.623 1.254
O6 2.120 4.555 1.523
C7 0.487 0.113 1.561
C8 3.375 -1.040 0.831
Cl9 3.152 -4.415 1.325
H10 -1.732 -1.690 -3.794
H11 0.984 -2.833 -3.307
H12 -2.214 -2.481 0.633
H13 -4.682 0.949 1.088
H14 -3.829 1.365 -2.160
H15 0.269 -0.288 3.288
H16 4.092 -0.500 -0.697
H17 4.697 -0.143 2.434

Forces:
N1 -0.0381 -0.0630 -0.0321
C2 0.1950 -0.1020 0.0256
C3 -0.1899 0.1248 -0.1098
O4 0.1075 -0.0385 0.0679
C5 0.0734 0.3032 -0.0377
O6 -0.1006 -0.1318 -0.0070
C7 0.0812 -0.0861 -0.1353
C8 -0.0679 -0.0059 0.2064
Cl9 0.0065 0.0173 -0.0081
H10 0.0154 0.0184 -0.0119
H11 -0.0294 0.0518 0.0423
H12 -0.0204 -0.0364 -0.0023
H13 -0.0099 -0.0057 0.0141
H14 -0.0183 -0.0137 0.0223
H15 -0.0224 -0.0413 0.1375
H16 0.0475 0.0351 -0.1385
H17 -0.0295 -0.0263 -0.0333

## CC(C)(C)CO/C=C\C(=O)O

Energy above the relaxed shape: 0.1574 hartree

Positions:
C1 -1.840 3.447 1.663
C2 -1.866 2.082 -0.962
C3 -2.540 3.963 -3.193
C4 -3.873 0.085 -1.065
C5 0.559 0.988 -1.830
O6 1.302 -0.815 0.094
C7 3.558 -2.174 -0.008
C8 4.454 -3.919 1.522
C9 3.102 -4.916 3.442
O10 1.166 -4.251 4.073
O11 4.763 -6.432 4.573
H12 -3.669 4.357 2.093
H13 -0.531 4.943 1.729
H14 -1.436 2.147 3.160
H15 -1.214 5.420 -3.146
H16 -4.334 4.748 -2.646
H17 -2.633 3.430 -4.793
H18 -3.368 -1.533 0.351
H19 -3.794 -1.141 -2.927
H20 -5.474 0.635 -0.683
H21 0.516 0.105 -3.546
H22 1.888 2.373 -1.696
H23 4.717 -1.382 -1.770
H24 6.362 -4.422 0.711
H25 3.494 -7.296 5.816

Forces:
C1 -0.0221 -0.0117 -0.0241
C2 -0.0295 0.0164 -0.0348
C3 -0.0008 0.0634 0.2387
C4 0.1749 -0.1370 -0.0317
C5 0.0065 -0.0220 0.0752
O6 0.0206 -0.0424 0.0217
C7 -0.0243 0.0915 -0.0839
C8 0.0677 0.0399 -0.1135
C9 0.1152 -0.0220 -0.0063
O10 -0.1406 0.0181 0.0573
O11 -0.0572 -0.0700 0.0776
H12 0.0036 -0.0089 -0.0070
H13 0.0225 0.0173 -0.0021
H14 0.0034 -0.0096 0.0064
H15 0.0223 0.0309 0.0018
H16 -0.0090 0.0082 -0.0017
H17 -0.0116 -0.0913 -0.2097
H18 -0.0095 0.0308 -0.0173
H19 -0.0055 0.0334 0.0288
H20 -0.1697 0.0601 0.0339
H21 -0.0064 -0.0205 -0.0479
H22 0.0429 0.0425 -0.0092
H23 -0.0176 -0.0238 0.0408
H24 -0.0237 -0.0079 0.0276
H25 0.0478 0.0148 -0.0208

## C=C[C@@H](C=O)O/C=C/C(C)=O

Energy above the relaxed shape: 0.0130 hartree

Positions:
C1 2.148 -1.724 -6.737
C2 1.946 -2.742 -4.497
C3 0.822 -1.426 -2.254
C4 -1.873 -2.494 -1.772
O5 -3.735 -1.543 -2.703
O6 2.339 -1.877 -0.129
C7 1.706 -0.558 2.007
C8 -0.144 0.973 2.359
C9 -0.435 2.158 4.949
C10 -2.425 4.157 5.174
O11 0.914 1.639 6.680
H12 1.587 0.228 -7.122
H13 2.994 -2.681 -8.318
H14 2.611 -4.714 -4.125
H15 0.626 0.582 -2.727
H16 -1.886 -4.311 -0.665
H17 3.013 -1.144 3.503
H18 -1.374 1.640 0.881
H19 -2.587 4.810 7.044
H20 -2.185 5.807 3.789
H21 -4.236 3.306 4.590

Forces:
C1 0.0031 0.0247 -0.0262
C2 0.0064 -0.0347 0.0328
C3 -0.0206 0.0004 -0.0101
C4 0.0035 0.0005 -0.0118
O5 0.0102 -0.0086 0.0106
O6 0.0031 0.0097 0.0086
C7 0.0596 -0.0618 -0.0100
C8 -0.0455 0.0499 0.0212
C9 -0.0055 0.0130 -0.0349
C10 -0.0165 0.0083 -0.0449
O11 0.0166 -0.0120 0.0237
H12 -0.0006 -0.0069 0.0042
H13 -0.0002 -0.0056 -0.0008
H14 -0.0068 0.0190 -0.0047
H15 0.0007 -0.0007 0.0057
H16 -0.0033 0.0117 -0.0043
H17 -0.0088 0.0075 -0.0030
H18 -0.0033 -0.0020 -0.0011
H19 0.0008 0.0092 0.0219
H20 0.0035 -0.0243 0.0202
H21 0.0038 0.0026 0.0032